# Tautomers, calculated (isolated molecules, 298.15 K, machine-learned potential, ±0.3 kcal/mol)

tautomer A,tautomer B,ΔH (A to B) (kcal/mol),ΔG (A to B) (kcal/mol),B at equilibrium (%)
OC=CSCF,O=CCSCF,-4.2,-4.5,>99